Calculated reaction enthalpies from bond strengths (isolated molecules, 298.15 K, bond dissociation enthalpies in kJ/mol, ±2 kJ/mol)

C=COC(C=O)C=Cc1ccc(C#N)cc1 + [H][H] -> C=O + C=COCC=Cc1ccc(C#N)cc1
Broken: C-C in C=COC(C=O)C=Cc1ccc(C#N)cc1 251, H-H in [H][H] 435
Formed: C-H in C=O 368, C-H in C=COCC=Cc1ccc(C#N)cc1 323
ΔH = 686 - 691 = -5 kJ/mol

C=COC(Cl)C=CCl + Cl -> C=COC(Cl)(Cl)C=CCl + [H][H]
Broken: C-H in C=COC(Cl)C=CCl 355, Cl-H in Cl 431
Formed: C-Cl in C=COC(Cl)(Cl)C=CCl 276, H-H in [H][H] 435
ΔH = 786 - 711 = 75 kJ/mol